**Torsional profiles, computed (gas phase, the rest relaxed at each angle, atoms numbered as in the SMILES, hydrogens last, ±0.4 kJ/mol)**

C=C/C=C/C=C/Br:

C1-C2-C3-C4 angle (degrees)  energy (kJ/mol)
0                            14.1
30                           12.9
60                           18.2
90                           27.9
120                          23.8
150                          7.2
180                          0.0
210                          7.2
240                          23.8
270                          27.9
300                          18.2
330                          12.9

Fc1ccc(CS)cc1:

C4-C5-C6-S7 angle (degrees)  energy (kJ/mol)
0                            5.2
30                           2.7
60                           0.2
90                           0.7
120                          0.2
150                          2.4
180                          5.2
210                          2.4
240                          0.2
270                          0.7
300                          0.2
330                          2.7